Tautomeric equilibria, computed (isolated molecules, 298.15 K, from a machine-learned potential, ±1.9 kJ/mol)

tautomer A,tautomer B,ΔH (A to B) (kJ/mol),ΔG (A to B) (kJ/mol),B at equilibrium (%)
C=C(O)C(N)=C(O)OCO,CC(=O)C(N)C(=O)OCO,-128.8,-131.7,>99
CC(O)=C(N)C(=O)OCO,CC(=O)C(N)C(=O)OCO,5.2,3.5,20
C=C(O)C(N)C(=O)OCO,CC(=O)C(N)C(=O)OCO,-53.0,-53.7,>99
C=C(O)C(N)=C(O)OCS,CC(=O)C(N)C(=O)OCS,-124.0,-128.0,>99
CC(O)=C(N)C(=O)OCS,CC(=O)C(N)C(=O)OCS,-1.4,-2.5,73
CC(=O)C(=N)C(O)OCS,CC(=O)C(N)C(=O)OCS,-80.0,-81.5,>99